# Calculated interaction energies of O=C1OC[C@@H]1[SiH3] and methanol, CO, O···H (gas phase, molecules kept rigid in the shapes that they have in contact, zero with the same shapes far apart, ±0.1 kcal/mol)

distance (Å),energy (kcal/mol)
1.62,-1.7
1.82,-4.6
2.02,-5.2
2.22,-4.9
2.42,-4.3
2.72,-3.3
3.02,-2.6
3.52,-1.7
4.02,-1.1
5.02,-0.6
6.02,-0.3
8.02,-0.2